Reaction thermochemistry (computed, isolated molecules, 298.15 K, from a machine-learned potential, ±0.8 kcal/mol)

{"reaction": "C#Cc1cccc(CCC2CC2)c1 + chlorine, ClCl → C#Cc1cccc(CCC2CC2Cl)c1 + hydrogen chloride, Cl", "heat_of_reaction_kcal_per_mol": -28.8, "gibbs_energy_of_reaction_kcal_per_mol": -28.0}